**Conformers of CC(=O)CC(C)(C)[C@H]1[C@@H](CCO)CN[C@]1(NN)Oc1nnns1 (computed, isolated molecules, atoms numbered as in the SMILES, hydrogens last, ±0.4 kJ/mol)**

conformer: shape | ΔE (kJ/mol)
1: C1-C2-C4-C5 178°; C2-C4-C5-C6 60°; C4-C5-C8-C9 177°; C8-C9-C10-C11 -118°; C9-C10-C11-O12 -66° | 0.00
2: C1-C2-C4-C5 -163°; C2-C4-C5-C6 53°; C4-C5-C8-C9 167°; C8-C9-C10-C11 -173°; C9-C10-C11-O12 180°; hydrogen bond N14-H···N20 2.04 Å | 5.80
3: C1-C2-C4-C5 -75°; C2-C4-C5-C6 67°; C4-C5-C8-C9 -54°; C8-C9-C10-C11 178°; C9-C10-C11-O12 60°; hydrogen bond N14-H···N20 2.12 Å; hydrogen bond N16-H···O3 2.22 Å; hydrogen bond N17-H···N14 2.24 Å | 14.49
4: C1-C2-C4-C5 -145°; C2-C4-C5-C6 -177°; C4-C5-C8-C9 154°; C8-C9-C10-C11 74°; C9-C10-C11-O12 -91°; hydrogen bond N16-H···O12 2.10 Å; hydrogen bond N17-H···N14 2.06 Å | 14.53